# Electron affinities of radicals, computed (isolated molecules, 298.15 K, ±0.5 kcal/mol)

radical	anion	electron affinity (kcal/mol)
CC[N]C(=O)C(N)C(=O)O	CC[N-]C(=O)C(N)C(=O)O	85.1
CCNC(=O)[C](N)C(=O)O	CCNC(=O)[C-](N)C(=O)O	50.0
CC[N]C(=O)C(N)C(=O)OC	CC[N-]C(=O)C(N)C(=O)OC	73.3
CCNC(=O)[C](N)C(=O)OC	CCNC(=O)[C-](N)C(=O)OC	37.2
CCNC(=O)C([NH])C(=O)OC	CCNC(=O)C([NH-])C(=O)OC	42.6
CC[N]C(=O)C(N)C(C)=O	CC[N-]C(=O)C(N)C(C)=O	74.9
CCNC(=O)[C](N)C(C)=O	CCNC(=O)[C-](N)C(C)=O	42.3
[CH2]C(=O)C(N)C(=O)NCC	[CH2-]C(=O)C(N)C(=O)NCC	55.1
CC[N]C(=O)C(N)C(N)=O	CC[N-]C(=O)C(N)C(N)=O	76.1
CCNC(=O)[C](N)C(N)=O	CCNC(=O)[C-](N)C(N)=O	41.9
CCNC(=O)C([NH])C(N)=O	CCNC(=O)C([NH-])C(N)=O	41.3
CCNC(=O)C(N)C([NH])=O	CCNC(=O)C(N)C([NH-])=O	78.4
CC[N]C(=O)C(N)C1CC1	CC[N-]C(=O)C(N)C1CC1	66.8
CCNC(=O)[C](N)C1CC1	CCNC(=O)[C-](N)C1CC1	22.1
CCNC(=O)C([NH])C1CC1	CCNC(=O)C([NH-])C1CC1	38.6
CC[N]C(=O)C(N)C=O	CC[N-]C(=O)C(N)C=O	76.5
CCNC(=O)[C](N)C=O	CCNC(=O)[C-](N)C=O	49.4
CCNC(=O)C([NH])C=O	CCNC(=O)C([NH-])C=O	43.0